Calculated positions (Å), relaxed molecules. Atoms in the order of the SMILES, hydrogens last

atom x y z
C1 -2.111 1.072 -1.765
C2 -0.905 0.508 -1.671
C3 -0.237 -0.212 -2.802
N4 -0.100 0.504 -0.514
C5 -0.383 1.098 0.671
O6 -1.366 1.747 0.946
N7 0.624 0.928 1.661
S8 1.684 -0.312 1.836
C9 0.691 -1.715 2.220
O10 2.280 -0.551 0.558
O11 2.474 0.013 2.972
H12 -2.633 0.997 -2.707
H13 -2.572 1.592 -0.945
H14 -0.868 -0.193 -3.684
H15 -0.039 -1.252 -2.537
H16 0.718 0.255 -3.047
H17 0.823 0.101 -0.598
H18 0.388 1.392 2.527
H19 -0.018 -1.874 1.411
H20 0.183 -1.537 3.163
H21 1.367 -2.563 2.305

Bonds of each atom but hydrogen, with their lengths:
C1: C2 1.335, H12 1.080, H13 1.075
C2: C1 1.335, C3 1.498, N4 1.409
C3: C2 1.498, H14 1.085, H15 1.091, H16 1.091
N4: C2 1.409, C5 1.355, H17 1.011
C5: N4 1.355, O6 1.210, N7 1.422
O6: C5 1.210
N7: C5 1.422, S8 1.641, H18 1.010
S8: N7 1.641, C9 1.761, O10 1.430, O11 1.421
C9: S8 1.761, H19 1.087, H20 1.086, H21 1.088
O10: S8 1.430
O11: S8 1.421

Double bonds: C1=C2, C5=O6, S8=O10, S8=O11

SMILES: C=C(C)NC(=O)NS(C)(=O)=O

atom x y z
C1 -1.335 2.911 2.062
C2 -0.699 1.741 2.045
C3 -0.080 1.126 0.821
C4 -0.653 -0.264 0.558
C5 -0.091 -0.931 -0.711
C6 -0.446 -0.121 -1.922
C7 0.450 0.400 -2.759
C8 -0.566 -2.368 -0.773
C9 -1.567 -2.780 -1.554
C10 0.174 -3.319 0.123
C11 1.428 1.071 1.061
C12 2.212 2.281 0.634
O13 1.946 0.112 1.589
H14 -1.765 3.304 2.973
H15 -1.450 3.500 1.161
H16 -0.597 1.166 2.960
H17 -0.268 1.783 -0.031
H18 -1.738 -0.187 0.462
H19 -0.444 -0.892 1.424
H20 0.999 -0.955 -0.625
H21 -1.501 0.066 -2.094
H22 0.151 0.988 -3.615
H23 1.511 0.235 -2.615
H24 -1.887 -3.813 -1.542
H25 -2.085 -2.113 -2.229
H26 -0.291 -4.303 0.124
H27 1.206 -3.423 -0.216
H28 0.217 -2.953 1.149
H29 3.230 2.221 1.003
H30 2.214 2.327 -0.456
H31 1.725 3.188 0.995

Bonds of each atom but hydrogen, with their lengths:
C1: C2 1.332, H14 1.081, H15 1.083
C2: C1 1.332, C3 1.503, H16 1.085
C3: C2 1.503, C4 1.526, C11 1.528, H17 1.092
C4: C3 1.526, C5 1.540, H18 1.092, H19 1.090
C5: C4 1.540, C6 1.500, C8 1.515, H20 1.094
C6: C5 1.500, C7 1.332, H21 1.085
C7: C6 1.332, H22 1.081, H23 1.083
C8: C5 1.515, C9 1.335, C10 1.502
C9: C8 1.335, H24 1.081, H25 1.081
C10: C8 1.502, H26 1.088, H27 1.091, H28 1.090
C11: C3 1.528, C12 1.504, O13 1.211
C12: C11 1.504, H29 1.084, H30 1.091, H31 1.091
O13: C11 1.211

Double bonds: C1=C2, C6=C7, C8=C9, C11=O13

C3 [C@H]: H17, C4, C11 anticlockwise seen from C2
C5 [C@H]: H20, C6, C8 anticlockwise seen from C4

SMILES: C=C[C@H](C[C@H](C=C)C(=C)C)C(C)=O